# Reaction enthalpies from bond strengths, computed (isolated molecules, 298.15 K, bond dissociation enthalpies in kJ/mol, ±2 kJ/mol)

CNC(=O)OCCN + F → NF + CCOC(=O)NC
Broken: N-C in CNC(=O)OCCN 364.0, F-H in F 570.3
Formed: N-F in NF 291.8, C-H in CCOC(=O)NC 430.5
ΔH = 934.3 - 722.3 = 212.0 kJ/mol